## Electron affinities of radicals (calculated, isolated molecules, 298.15 K, machine-learned potential, ±2 kJ/mol)

radical: anion, electron affinity (kJ/mol)
O=C([CH]O)SCc1ccc(Cl)cc1: O=C([CH-]O)SCc1ccc(Cl)cc1, 195
[O]CC(=O)SCc1ccc(Cl)cc1: O=C(C[O-])SCc1ccc(Cl)cc1, 275
O=C([CH]S)SCc1cccs1: O=C([CH-]S)SCc1cccs1, 207
O=C(C[S])SCc1cccs1: O=C(C[S-])SCc1cccs1, 260
O=C([CH]c1ccc(Cl)cc1)SCc1ccco1: O=C([CH-]c1ccc(Cl)cc1)SCc1ccco1, 241
O=C([CH]c1ccco1)SCc1ccncc1: O=C([CH-]c1ccco1)SCc1ccncc1, 229
O=C([CH]c1cccs1)SCB(O)O: O=C([CH-]c1cccs1)SCB(O)O, 244
[O]B(O)CSC(=O)Cc1cccs1: O=C(Cc1cccs1)SCB([O-])O, 336
[O]C(=O)CC(=O)SCCl: O=C([O-])CC(=O)SCCl, 395
O=C(O)[CH]C(=O)SCCl: O=C(O)[CH-]C(=O)SCCl, 354
[O]C(=O)CCSC(=O)CC(=O)O: O=C([O-])CCSC(=O)CC(=O)O, 367
O=C(O)[CH]C(=O)SCCC(=O)O: O=C(O)[CH-]C(=O)SCCC(=O)O, 350
[O]C(=O)CC(=O)SCCC(=O)O: O=C([O-])CC(=O)SCCC(=O)O, 387
[O]C(=O)CCSC(=O)CS: O=C([O-])CCSC(=O)CS, 368
O=C(O)[CH]CSC(=O)CS: O=C(O)[CH-]CSC(=O)CS, 226
O=C(O)CCSC(=O)[CH]S: O=C(O)CCSC(=O)[CH-]S, 253
O=C(O)CCSC(=O)C[S]: O=C(O)CCSC(=O)C[S-], 255
[O]C(=O)CSC(=O)CC(F)(F)F: O=C([O-])CSC(=O)CC(F)(F)F, 391
O=C(O)[CH]SC(=O)CC(F)(F)F: O=C(O)[CH-]SC(=O)CC(F)(F)F, 242
O=C(O)CSC(=O)[CH]C(F)(F)F: O=C(O)CSC(=O)[CH-]C(F)(F)F, 367
[O]C(=O)CSC(=O)Cc1ccncc1: O=C([O-])CSC(=O)Cc1ccncc1, 384
O=C(O)[CH]SC(=O)Cc1ccncc1: O=C(O)[CH-]SC(=O)Cc1ccncc1, 259
O=C(O)CSC(=O)[CH]c1ccncc1: O=C(O)CSC(=O)[CH-]c1ccncc1, 329
[C]#CCCC(N)=S: [C-]#CCCC(N)=S, 357
C#CCCC([NH])=S: C#CCCC([NH-])=S, 288